## Heats of reaction, calculated (gas phase, 298.15 K, machine-learned potential, ±3 kJ/mol)

reaction: type | reaction enthalpy (kJ/mol) | ΔG (kJ/mol)
O=C(C=CCCc1ccccc1)CCl + hydrogen bromide (Br) → O=C(CCl)C(Br)CCCc1ccccc1: addition of hydrogen bromide to the C=C bond | -58 | -10
O=C(C=CCCc1ccccc1)CCl + chlorine (ClCl) → O=C(C=CCCc1cccc(Cl)c1)CCl + hydrogen chloride (Cl): chlorination of the aromatic ring | -125 | -122